# Calculated conformers (gas phase, atoms numbered as in the SMILES, hydrogens last, from a machine-learned potential, ±0.4 kJ/mol)

## O=C(O)[C@H](N[C@@H]1C[C@H]2CCCCN[C@H]2C1)c1ncn[nH]1

conformer	shape	energy above the lowest (kJ/mol)
1	O1-C2-O3-H21 -178°; O1-C2-C4-N5 176°; C2-C4-N5-C6 123°; C4-N5-C6-C7 -178°; C2-C4-C16-N17 141°; hydrogen bond O3-H···N5 1.85 Å; hydrogen bond N5-H···N17 2.30 Å; hydrogen bond N20-H···O1 2.23 Å	0.0
2	O1-C2-O3-H21 179°; O1-C2-C4-N5 -42°; C2-C4-N5-C6 -66°; C4-N5-C6-C7 -177°; C2-C4-C16-N17 -17°; hydrogen bond O3-H···N17 1.76 Å	10.2
3	O1-C2-O3-H21 -177°; O1-C2-C4-N5 178°; C2-C4-N5-C6 119°; C4-N5-C6-C7 -180°; C2-C4-C16-N17 141°; hydrogen bond O3-H···N5 1.85 Å; hydrogen bond N5-H···N17 2.26 Å; hydrogen bond N20-H···O1 2.26 Å	15.3
4	O1-C2-O3-H21 0°; O1-C2-C4-N5 -14°; C2-C4-N5-C6 149°; C4-N5-C6-C7 -170°; C2-C4-C16-N17 -94°; hydrogen bond N5-H···O1 2.18 Å	16.5
5	O1-C2-O3-H21 -3°; O1-C2-C4-N5 -127°; C2-C4-N5-C6 76°; C4-N5-C6-C7 -67°; C2-C4-C16-N17 -34°	22.7

## CP(C)N[C@H](Oc1ccccc1)C(=O)O

conformer	shape	energy above the lowest (kJ/mol)
1	C1-P2-N4-C5 131°; P2-N4-C5-O6 -118°; N4-C5-O6-C7 70°; C5-O6-C7-C8 -168°; N4-C5-C13-O14 24°	0.0
2	C1-P2-N4-C5 33°; P2-N4-C5-O6 -84°; N4-C5-O6-C7 163°; C5-O6-C7-C8 7°; N4-C5-C13-O14 -114°	1.6
3	C1-P2-N4-C5 -136°; P2-N4-C5-O6 -111°; N4-C5-O6-C7 72°; C5-O6-C7-C8 -166°; N4-C5-C13-O14 -123°	2.8
4	C1-P2-N4-C5 -156°; P2-N4-C5-O6 -67°; N4-C5-O6-C7 -48°; C5-O6-C7-C8 156°; N4-C5-C13-O14 15°	3.9
5	C1-P2-N4-C5 -163°; P2-N4-C5-O6 -71°; N4-C5-O6-C7 151°; C5-O6-C7-C8 -65°; N4-C5-C13-O14 -136°	6.8

## O=C[C@H](/C=C\C(F)(F)F)C(=O)O

conformer	shape	energy above the lowest (kJ/mol)
1	O1-C2-C3-C4 0°; C2-C3-C4-C5 90°; C4-C5-C6-F7 91°; C2-C3-C10-O11 113°; C3-C10-O12-H17 178°	0.0
2	O1-C2-C3-C4 0°; C2-C3-C4-C5 150°; C4-C5-C6-F7 28°; C2-C3-C10-O11 113°; C3-C10-O12-H17 179°	0.6
3	O1-C2-C3-C4 -8°; C2-C3-C4-C5 148°; C4-C5-C6-F7 -13°; C2-C3-C10-O11 12°; C3-C10-O12-H17 -178°	3.4
4	O1-C2-C3-C4 -18°; C2-C3-C4-C5 -66°; C4-C5-C6-F7 -118°; C2-C3-C10-O11 -35°; C3-C10-O12-H17 179°	8.0

## CSc1cccc(OCCl)c1

conformer	shape	energy above the lowest (kJ/mol)
1	C1-S2-C3-C4 178°; C6-C7-O8-C9 6°; C7-O8-C9-Cl10 -78°	0.0
2	C1-S2-C3-C4 -1°; C6-C7-O8-C9 10°; C7-O8-C9-Cl10 -80°	1.4
3	C1-S2-C3-C4 -122°; C6-C7-O8-C9 -174°; C7-O8-C9-Cl10 -77°	3.7
4	C1-S2-C3-C4 59°; C6-C7-O8-C9 174°; C7-O8-C9-Cl10 78°	5.2
5	C1-S2-C3-C4 57°; C6-C7-O8-C9 7°; C7-O8-C9-Cl10 -78°	5.6

## C[Si](C)(C)[C@@H]1CC[C@H](F)CC1

conformer	shape	energy above the lowest (kJ/mol)
1	C1-Si2-C5-C6 -58°; Si2 on C5 equatorial; F9 on C8 axial	0.0
2	C1-Si2-C5-C6 -49°	23.1
3	C1-Si2-C5-C6 -51°	25.2

## C[Si](C)(C)[C@@H]1CC[C@@H](F)CC1

conformer	shape	energy above the lowest (kJ/mol)
1	C1-Si2-C5-C6 -177°; Si2 on C5 equatorial; F9 on C8 equatorial	0.0
2	C1-Si2-C5-C6 176°	22.8